## Computed enthalpies of isomers (gas phase, 298.15 K, machine-learned potential, ±0.4 kcal/mol)

### C3H5N3O2

isomer: relative enthalpy (kcal/mol)
N#CN(CN)C(=O)O: 0.0
OCCc1nnon1: 63.9
CONc1ncon1: 76.8
ONCc1cnon1: 94.6

### C6H7F3O2

CC(=O)CC(=O)CC(F)(F)F: 0.0
C=C(C)CC(=O)OC(F)(F)F: 3.6
CCC(=O)C(=O)CC(F)(F)F: 4.6
O[C@H]1CCC=C1OC(F)(F)F: 15.1
O=C[C@H]1CC[C@@H]1OC(F)(F)F: 23.7
C=C(/C=C/OC)OC(F)(F)F: 35.6